**Tautomeric equilibria, calculated (isolated molecules, 298.15 K, ±1.2 kJ/mol)**

tautomer A: tautomer B; ΔH (A to B) (kJ/mol); ΔG (A to B) (kJ/mol)
O=CC1CCC1: OC=C1CCC1; 40.5; 39.7